Geometry and vibrations of C=CC/C=C/C=C\C=C/CO, C10H14O, calculated (isolated molecules, Å, at the energy minimum)

25
C=CC/C=C/C=C\C=C/CO
H -0.10 2.03 2.53
C -0.42 0.14 -1.05
H -1.61 -4.83 -1.93
H 0.50 5.47 1.98
C -0.30 0.76 0.25
H -0.44 -1.93 0.73
H -0.86 3.49 1.88
H -0.20 2.73 -0.47
C 1.26 3.51 1.81
O 0.37 -5.14 -2.07
H -0.75 -3.50 -2.69
H 2.34 5.32 1.96
H -0.29 0.13 1.13
C -0.71 -4.23 -1.87
C 1.37 4.84 1.92
C -0.52 -1.19 -1.31
H -0.42 0.81 -1.90
C -0.61 -3.56 -0.54
H 1.18 -4.66 -1.93
C -0.52 -2.24 -0.31
H -0.59 -4.23 0.31
C -0.20 2.09 0.41
H 2.16 2.90 1.75
H -0.60 -1.48 -2.34
C -0.04 2.78 1.73

Vibrational wavenumbers, cm⁻¹: 23, 42, 51, 60, 103, 120, 173, 203, 256, 267, 324, 349, 376, 433, 481, 518, 554, 657, 697, 760, 812, 852, 902, 937, 939, 947, 966, 985, 1001, 1014, 1020, 1058, 1072, 1091, 1134, 1176, 1213, 1238, 1256, 1284, 1296, 1320, 1334, 1336, 1359, 1398, 1424, 1456, 1479, 1482, 1518, 1618, 1683, 1687, 1697, 3028, 3052, 3075, 3097, 3139, 3142, 3151, 3154, 3158, 3165, 3181, 3190, 3237, 3834
Zero-point energy: 134.4 kcal/mol
Entropy at 298.15 K (vibrations below 60 cm^-1 counted as 60): 475.3 J/(mol K)
Rotational constants (GHz): 4.438, 0.261, 0.258